**Bonds broken and formed (computed, gas phase, 298.15 K, bond dissociation enthalpies in kcal/mol, ±0.5 kcal/mol)**

CC1CNC1[N+](=O)[O-] + [H][H] (hydrogen) → O=[NH+][O-] + CC1CNC1
Broken: N-C in CC1CNC1[N+](=O)[O-] 61.7, H-H in [H][H] (hydrogen) 104.1
Formed: N-H in O=[NH+][O-] 70.4, C-H in CC1CNC1 93.8
ΔH = 165.8 - 164.2 = 1.6 kcal/mol